Reaction thermochemistry (computed, isolated molecules, 298.15 K, ±3 kJ/mol):

{"reaction": "CC(=O)CC(=O)CO + CO ⇌ COC(O)(CO)CC(C)=O", "type": "addition of methanol to the carbonyl group", "delta_h_kj_per_mol": -47}
{"reaction": "CC(C)(C)Oc1nnnn1C(F)(F)F + ClCl ⇌ CC(C)(CCl)Oc1nnnn1C(F)(F)F + Cl", "type": "chlorination of a saturated carbon", "delta_h_kj_per_mol": -112}
{"reaction": "O=C1CCCC1c1cccs1 + NO ⇌ ON=C1CCCC1c1cccs1 + O", "type": "oxime formation", "delta_h_kj_per_mol": -46}
{"reaction": "C=COCC(=C)C1CCC1 + Cl ⇌ C=COCC(C)(Cl)C1CCC1", "type": "addition of hydrogen chloride to the C=C bond", "delta_h_kj_per_mol": -80}
{"reaction": "COC(=O)C1CCCC1C1CC1 + [H][H] ⇌ CCCC1CCCC1C(=O)OC", "type": "opening of the three-membered ring with hydrogen", "delta_h_kj_per_mol": -148}
{"reaction": "CC(=O)NCC=CN + ClCl ⇌ CC(=O)NC(Cl)C=CN + Cl", "type": "chlorination of a saturated carbon", "delta_h_kj_per_mol": -124}
{"reaction": "N#CC(N)(CBr)c1ccccc1 + ClCl ⇌ N#CC(N)(CBr)c1cccc(Cl)c1 + Cl", "type": "chlorination of the aromatic ring", "delta_h_kj_per_mol": -120}
{"reaction": "CC(=O)Oc1cccc2ccc(C(C)C)cc12 + O[N+](=O)[O-] ⇌ CC(=O)Oc1cccc2ccc(C(C)C)c([N+](=O)[O-])c12 + O", "type": "nitration of the aromatic ring with nitric acid", "delta_h_kj_per_mol": -107}